Calculated effects of one substituent (gas phase, 298.15 K, ±0.03 eV)

Bond dissociation enthalpy:

substituent: molecule; product; bond dissociation enthalpy (eV)
- H: CNCCc1ccccc1; CN[CH]Cc1ccccc1 + [H]; 3.972
- cyclopropyl: c1ccc(CCNCC2CC2)cc1; [CH](Cc1ccccc1)NCC1CC1 + [H]; 3.975
- isopropyl: CC(C)CNCCc1ccccc1; CC(C)CN[CH]Cc1ccccc1 + [H]; 3.976
- mercapto: SCNCCc1ccccc1; SCN[CH]Cc1ccccc1 + [H]; 3.984
- phenyl: c1ccc(CCNCc2ccccc2)cc1; [CH](Cc1ccccc1)NCc1ccccc1 + [H]; 3.995
- acetoxy: CC(=O)OCNCCc1ccccc1; CC(=O)OCN[CH]Cc1ccccc1 + [H]; 4.004
- methylsulfonyl: CS(=O)(=O)CNCCc1ccccc1; CS(=O)(=O)CN[CH]Cc1ccccc1 + [H]; 4.008
- carbamoyl: NC(=O)CNCCc1ccccc1; NC(=O)CN[CH]Cc1ccccc1 + [H]; 4.022
- ethynyl: C#CCNCCc1ccccc1; C#CCN[CH]Cc1ccccc1 + [H]; 4.023
- bromo: BrCNCCc1ccccc1; BrCN[CH]Cc1ccccc1 + [H]; 4.039
- cyano: N#CCNCCc1ccccc1; N#CCN[CH]Cc1ccccc1 + [H]; 4.039
- chloro: ClCNCCc1ccccc1; ClCN[CH]Cc1ccccc1 + [H]; 4.058

Proton affinity:

substituent: molecule; product; proton affinity (eV)
- fluoro: COC(=O)C1CN(F)CCO1; COC(=O)C1C[NH+](F)CCO1; 8.862
- ethynyl: C#CN1CCOC(C(=O)OC)C1; C#C[NH+]1CCOC(C(=O)OC)C1; 9.304
- vinyl: C=CN1CCOC(C(=O)OC)C1; C=C[NH+]1CCOC(C(=O)OC)C1; 9.536
- acetamido: COC(=O)C1CN(NC(C)=O)CCO1; COC(=O)C1C[NH+](NC(C)=O)CCO1; 9.536
- hydroxy: COC(=O)C1CN(O)CCO1; COC(=O)C1C[NH+](O)CCO1; 9.577
- methoxy: COC(=O)C1CN(OC)CCO1; COC(=O)C1C[NH+](OC)CCO1; 9.730
- methyl: COC(=O)C1CN(C)CCO1; COC(=O)C1C[NH+](C)CCO1; 9.806
- amino: COC(=O)C1CN(N)CCO1; COC(=O)C1C[NH+](N)CCO1; 9.849
- aminomethyl: COC(=O)C1CN(CN)CCO1; COC(=O)C1C[NH+](CN)CCO1; 9.943
- cyclopropyl: COC(=O)C1CN(C2CC2)CCO1; COC(=O)C1C[NH+](C2CC2)CCO1; 10.059
- isopropyl: COC(=O)C1CN(C(C)C)CCO1; COC(=O)C1C[NH+](C(C)C)CCO1; 10.196
- tert-butyl: COC(=O)C1CN(C(C)(C)C)CCO1; COC(=O)C1C[NH+](C(C)(C)C)CCO1; 10.283